**Torsional profiles, computed (gas phase, the rest relaxed at each angle, atoms numbered as in the SMILES, hydrogens last, ±0.004 eV)**

c1cc(-c2ccco2)cc(C2CCC2)c1

C2-C3-C4-C5 angle (degrees): relative energy (eV)
0: 0.000
30: 0.022
60: 0.110
90: 0.185
120: 0.108
150: 0.021
180: 0.000
210: 0.021
240: 0.108
270: 0.185
300: 0.110
330: 0.022

CC#C/C=C/C[SiH3]

C4-C5-C6-Si7 angle (degrees): relative energy (eV)
0: 0.069
30: 0.081
60: 0.063
90: 0.010
120: 0.008
150: 0.076
180: 0.142
210: 0.076
240: 0.008
270: 0.010
300: 0.063
330: 0.081

COC(=O)C[SiH3]

C1-O2-C3-O4 angle (degrees): relative energy (eV)
0: 0.000
30: 0.129
60: 0.402
90: 0.566
120: 0.504
150: 0.361
180: 0.300
210: 0.361
240: 0.504
270: 0.566
300: 0.402
330: 0.129